Reaction enthalpies from bond strengths (calculated, isolated molecules, 298.15 K, bond dissociation enthalpies in kJ/mol, ±2 kJ/mol)

O=P(O)(O)CC1CC1 + bromine (BrBr) → bromocyclopropane (BrC1CC1) + O=P(O)(O)CBr: ΔH 2 kJ/mol
  broken: C-C in O=P(O)(O)CC1CC1 415, Br-Br in bromine (BrBr) 192
  formed: C-Br in bromocyclopropane (BrC1CC1) 324, C-Br in O=P(O)(O)CBr 281

CCc1cscc1Cc1ccccc1 + hydrogen sulfide (S) → CCc1cscc1S + toluene (Cc1ccccc1): ΔH 21 kJ/mol
  broken: C-C in CCc1cscc1Cc1ccccc1 394, S-H in hydrogen sulfide (S) 380
  formed: C-S in CCc1cscc1S 378, C-H in toluene (Cc1ccccc1) 375